Distorted molecules: computed positions (Å) and forces (kcal/mol/Å, ±0.2); atoms in the order of the SMILES, hydrogens last

## CN(C)/C=C/C(=O)CC#N

Energy above the relaxed shape: 43.4 kcal/mol

atom,x (Å),y (Å),z (Å),Fx (kcal/mol/Å),Fy (kcal/mol/Å),Fz (kcal/mol/Å)
C1,1.631,0.615,1.271,9.3,-12.5,58.4
N2,0.472,1.376,0.850,92.8,28.7,65.8
C3,0.450,2.812,1.099,160.2,-44.0,29.2
C4,-0.300,0.789,0.071,-119.5,-85.6,-103.0
C5,-0.361,-0.581,-0.364,52.7,75.8,44.5
C6,-1.408,-0.953,-1.191,-36.0,-14.5,-4.8
O7,-2.349,-0.204,-1.470,3.0,-15.9,-13.4
C8,-1.444,-2.463,-1.615,-51.3,25.9,-59.0
C9,-0.357,-3.249,-1.150,-192.1,149.5,-79.0
N10,0.461,-3.891,-0.878,217.2,-167.6,77.8
H11,1.375,-0.331,1.811,-7.5,17.0,-14.3
H12,2.225,1.153,2.008,-5.7,9.7,0.2
H13,2.338,0.337,0.527,2.8,-0.5,-29.5
H14,0.584,3.016,2.169,-8.2,-0.7,-9.1
H15,1.379,3.261,0.551,-35.4,-13.5,23.1
H16,-0.337,3.190,0.688,-114.2,54.3,-48.5
H17,-1.137,1.359,-0.355,6.7,0.7,6.7
H18,0.455,-1.199,-0.072,3.7,-16.6,-1.9
H19,-2.384,-2.901,-1.179,16.2,12.2,-15.2
H20,-1.535,-2.488,-2.837,5.5,-2.6,71.9

## C#CC[C@@H]1CCN1

Energy above the relaxed shape: 102.6 kcal/mol

atom,x (Å),y (Å),z (Å),Fx (kcal/mol/Å),Fy (kcal/mol/Å),Fz (kcal/mol/Å)
C1,2.605,1.736,-0.966,134.1,101.6,20.5
C2,1.715,1.058,-1.057,-237.3,-177.8,-68.9
C3,0.495,0.152,-1.390,68.4,-17.7,114.0
C4,-0.420,0.325,-0.056,132.3,-364.3,-99.5
C5,0.082,-0.413,1.302,-106.2,-163.1,-258.5
C6,-1.398,-0.843,1.348,28.9,-120.7,-32.9
N7,-1.595,-0.780,-0.227,39.3,59.9,66.6
H8,3.345,2.391,-0.938,63.1,51.1,7.1
H9,0.903,-0.954,-1.556,-25.0,52.4,20.9
H10,-0.102,0.337,-2.208,-19.0,27.8,-45.6
H11,-0.732,1.129,0.116,-104.3,281.3,49.3
H12,0.842,-1.306,1.074,-45.9,41.6,4.4
H13,0.451,0.067,1.953,105.7,159.3,204.0
H14,-1.428,-1.993,1.628,-14.6,55.3,-1.6
H15,-2.065,-0.249,1.896,-18.4,19.5,18.3
H16,-2.441,-0.242,-0.427,-1.0,-6.0,1.8